**Conformers, calculated (gas phase, atoms numbered as in the SMILES, hydrogens last, machine-learned potential, ±0.004 eV)**

CC(C)[C@H]1C=CCC1

| conformer | shape | relative energy (eV) |
| --- | --- | --- |
| 1 | C1-C2-C4-C5 62° | 0.000 |
| 2 | C1-C2-C4-C5 171° | 0.017 |
| 3 | C1-C2-C4-C5 180° | 0.027 |

CC(C)[C@H]1CCC=C1CCl

| conformer | shape | relative energy (eV) |
| --- | --- | --- |
| 1 | C1-C2-C4-C5 -62°; C7-C8-C9-Cl10 -115° | 0.000 |
| 2 | C1-C2-C4-C5 70°; C7-C8-C9-Cl10 98° | 0.042 |
| 3 | C1-C2-C4-C5 -61°; C7-C8-C9-Cl10 0° | 0.053 |
| 4 | C1-C2-C4-C5 75°; C7-C8-C9-Cl10 -115° | 0.074 |
| 5 | C1-C2-C4-C5 48°; C7-C8-C9-Cl10 105° | 0.105 |

CC(C)[C@H]1CCC=C1[S@@](C)=O

| conformer | shape | relative energy (eV) |
| --- | --- | --- |
| 1 | C1-C2-C4-C5 -54°; C7-C8-S9-C10 -117° | 0.000 |
| 2 | C1-C2-C4-C5 62°; C7-C8-S9-C10 -117° | 0.008 |
| 3 | C1-C2-C4-C5 163°; C7-C8-S9-C10 -111° | 0.039 |
| 4 | C1-C2-C4-C5 53°; C7-C8-S9-C10 -110° | 0.051 |
| 5 | C1-C2-C4-C5 71°; C7-C8-S9-C10 88° | 0.058 |

CC(C)[C@H]1CCC=C1[N+](=O)[O-]

| conformer | shape | relative energy (eV) |
| --- | --- | --- |
| 1 | C1-C2-C4-C5 72°; C7-C8-N9-O10 -175° | 0.000 |
| 2 | C1-C2-C4-C5 -67°; C7-C8-N9-O10 22° | 0.028 |
| 3 | C1-C2-C4-C5 75°; C7-C8-N9-O10 -161° | 0.047 |
| 4 | C1-C2-C4-C5 -56°; C7-C8-N9-O10 -156° | 0.061 |

CC1=CCC[C@H]1C(=O)O

| conformer | shape | relative energy (eV) |
| --- | --- | --- |
| 1 | C5-C6-C7-O8 15°; C6-C7-O9-H19 -178° | 0.000 |
| 2 | C5-C6-C7-O8 -155°; C6-C7-O9-H19 177° | 0.018 |
| 3 | C5-C6-C7-O8 89°; C6-C7-O9-H19 177° | 0.024 |
| 4 | C5-C6-C7-O8 -98°; C6-C7-O9-H19 6° | 0.146 |

CC1=CCC[C@H]1[C@H]1CO1

| conformer | shape | relative energy (eV) |
| --- | --- | --- |
| 1 | C5-C6-C7-C8 -151° | 0.000 |
| 2 | C5-C6-C7-C8 -148° | 0.005 |
| 3 | C5-C6-C7-C8 87° | 0.010 |
| 4 | C5-C6-C7-C8 -40° | 0.044 |
| 5 | C5-C6-C7-C8 92° | 0.050 |